Computed proton affinities (isolated molecules, 298.15 K, machine-learned potential, ±0.03 eV)

C=CCC(=O)C(O)Oc1ccccc1:

ion formed: atom | proton affinity (eV)
- C=CCC(=[OH+])C(O)Oc1ccccc1: O | 8.558
- C=CCC(=O)C(O)[OH+]c1ccccc1: O | 8.434
- C=CCC(=O)C([OH2+])Oc1ccccc1: O | 8.306

C=CCC(=O)C(O)c1ccc(Cl)cc1:

- C=CCC(=[OH+])C(O)c1ccc(Cl)cc1: O | 8.768
- C=CCC(=O)C([OH2+])c1ccc(Cl)cc1: O | 8.531

C=CCC(O)C(=O)CC:

- C=CCC(O)C(=[OH+])CC: O | 8.813
- C=CCC([OH2+])C(=O)CC: O | 8.669